Conformers (calculated, isolated molecules, atoms numbered as in the SMILES, hydrogens last, ±0.1 kcal/mol)

CC(C)(C)[C@@H](O)CS(C)(=O)=O

{"conformer": "1", "shape": "C1-C2-C5-O6 -64°; C2-C5-O6-H22 178°; C2-C5-C7-S8 168°; C5-C7-S8-C9 -75°; hydrogen bond O6-H···O10 1.98 Å", "delta_e_kcal_per_mol": 0.00}
{"conformer": "2", "shape": "C1-C2-C5-O6 -64°; C2-C5-O6-H22 -178°; C2-C5-C7-S8 163°; C5-C7-S8-C9 167°; hydrogen bond O6-H···O10 2.02 Å", "delta_e_kcal_per_mol": 0.10}
{"conformer": "3", "shape": "C1-C2-C5-O6 174°; C2-C5-O6-H22 -68°; C2-C5-C7-S8 164°; C5-C7-S8-C9 78°", "delta_e_kcal_per_mol": 1.39}
{"conformer": "4", "shape": "C1-C2-C5-O6 -176°; C2-C5-O6-H22 80°; C2-C5-C7-S8 -68°; C5-C7-S8-C9 -154°; hydrogen bond O6-H···O11 2.01 Å", "delta_e_kcal_per_mol": 3.28}

C=C[C@@H](N/C=C\CC)C1CCC1

{"conformer": "1", "shape": "C1-C2-C3-N4 120°; C2-C3-N4-C5 -63°; C3-N4-C5-C6 149°; C5-C6-C7-C8 84°; C2-C3-C9-C10 65°", "delta_e_kcal_per_mol": 0.00}
{"conformer": "2", "shape": "C1-C2-C3-N4 7°; C2-C3-N4-C5 -161°; C3-N4-C5-C6 -145°; C5-C6-C7-C8 139°; C2-C3-C9-C10 168°", "delta_e_kcal_per_mol": 0.18}
{"conformer": "3", "shape": "C1-C2-C3-N4 8°; C2-C3-N4-C5 -162°; C3-N4-C5-C6 -144°; C5-C6-C7-C8 126°; C2-C3-C9-C10 62°", "delta_e_kcal_per_mol": 0.25}
{"conformer": "4", "shape": "C1-C2-C3-N4 7°; C2-C3-N4-C5 -167°; C3-N4-C5-C6 -138°; C5-C6-C7-C8 129°; C2-C3-C9-C10 51°", "delta_e_kcal_per_mol": 0.92}
{"conformer": "5", "shape": "C1-C2-C3-N4 -2°; C2-C3-N4-C5 72°; C3-N4-C5-C6 -147°; C5-C6-C7-C8 141°; C2-C3-C9-C10 173°", "delta_e_kcal_per_mol": 1.00}

CC(=O)C[C@@H]1CN=NN1

{"conformer": "1", "shape": "C1-C2-C4-C5 179°; C2-C4-C5-C6 176°", "delta_e_kcal_per_mol": 0.00}
{"conformer": "2", "shape": "C1-C2-C4-C5 172°; C2-C4-C5-C6 173°", "delta_e_kcal_per_mol": 0.09}
{"conformer": "3", "shape": "C1-C2-C4-C5 175°; C2-C4-C5-C6 173°", "delta_e_kcal_per_mol": 0.13}
{"conformer": "4", "shape": "C1-C2-C4-C5 -179°; C2-C4-C5-C6 -73°", "delta_e_kcal_per_mol": 1.37}

Nc1ccc([C@@H]2CC[C@@H]2OC(F)(F)F)cc1

{"conformer": "1", "shape": "H17-N1-C2-C3 27°; C4-C5-C6-C7 16°; C8-C9-O10-C11 158°; C9-O10-C11-F12 53°", "delta_e_kcal_per_mol": 0.00}
{"conformer": "2", "shape": "H17-N1-C2-C3 -157°; C4-C5-C6-C7 -169°; C8-C9-O10-C11 84°; C9-O10-C11-F12 -57°", "delta_e_kcal_per_mol": 0.52}
{"conformer": "3", "shape": "H17-N1-C2-C3 -27°; C4-C5-C6-C7 -164°; C8-C9-O10-C11 81°; C9-O10-C11-F12 -59°", "delta_e_kcal_per_mol": 0.57}
{"conformer": "4", "shape": "H17-N1-C2-C3 156°; C4-C5-C6-C7 63°; C8-C9-O10-C11 81°; C9-O10-C11-F12 -179°", "delta_e_kcal_per_mol": 1.57}
{"conformer": "5", "shape": "H17-N1-C2-C3 -157°; C4-C5-C6-C7 -179°; C8-C9-O10-C11 8°; C9-O10-C11-F12 52°", "delta_e_kcal_per_mol": 2.65}

Nc1ccc([C@@H]2CC[C@H]2OC(F)(F)F)cc1

{"conformer": "1", "shape": "H17-N1-C2-C3 27°; C4-C5-C6-C7 -29°; C8-C9-O10-C11 -82°; C9-O10-C11-F12 59°", "delta_e_kcal_per_mol": 0.00}
{"conformer": "2", "shape": "H17-N1-C2-C3 157°; C4-C5-C6-C7 51°; C8-C9-O10-C11 -173°; C9-O10-C11-F12 -62°", "delta_e_kcal_per_mol": 0.00}
{"conformer": "3", "shape": "H17-N1-C2-C3 28°; C4-C5-C6-C7 50°; C8-C9-O10-C11 -179°; C9-O10-C11-F12 -65°", "delta_e_kcal_per_mol": 0.05}
{"conformer": "4", "shape": "H17-N1-C2-C3 -157°; C4-C5-C6-C7 -136°; C8-C9-O10-C11 81°; C9-O10-C11-F12 -172°", "delta_e_kcal_per_mol": 1.93}
{"conformer": "5", "shape": "H17-N1-C2-C3 26°; C4-C5-C6-C7 141°; C8-C9-O10-C11 80°; C9-O10-C11-F12 -52°", "delta_e_kcal_per_mol": 2.22}

C[C@@H](CCC(N)=O)c1ccccc1

{"conformer": "1", "shape": "C1-C2-C3-C4 -179°; C2-C3-C4-C5 63°; C3-C4-C5-N6 -139°; C4-C5-N6-H22 13°; C1-C2-C8-C9 -60°", "delta_e_kcal_per_mol": 0.00}
{"conformer": "2", "shape": "C1-C2-C3-C4 176°; C2-C3-C4-C5 -89°; C3-C4-C5-N6 130°; C4-C5-N6-H22 -26°; C1-C2-C8-C9 118°", "delta_e_kcal_per_mol": 0.46}
{"conformer": "3", "shape": "C1-C2-C3-C4 -177°; C2-C3-C4-C5 178°; C3-C4-C5-N6 177°; C4-C5-N6-H22 -174°; C1-C2-C8-C9 116°", "delta_e_kcal_per_mol": 1.25}
{"conformer": "4", "shape": "C1-C2-C3-C4 -172°; C2-C3-C4-C5 67°; C3-C4-C5-N6 94°; C4-C5-N6-H22 6°; C1-C2-C8-C9 -49°", "delta_e_kcal_per_mol": 1.33}